Conformers of FC(F)[C@]12SCC[C@@H]1CCCC[C@H]2Sc1ncno1, computed (isolated molecules, atoms numbered as in the SMILES, hydrogens last, ±0.1 kcal/mol)

| conformer | shape | ΔE (kcal/mol) |
| --- | --- | --- |
| 1 | F1-C2-C4-S5 -60°; C12-C13-S14-C15 -128°; C13-S14-C15-N16 14° | 0.00 |
| 2 | F1-C2-C4-S5 -59°; C12-C13-S14-C15 -81°; C13-S14-C15-N16 -1° | 0.08 |
| 3 | F1-C2-C4-S5 -59°; C12-C13-S14-C15 -140°; C13-S14-C15-N16 -159° | 0.79 |
| 4 | F1-C2-C4-S5 68°; C12-C13-S14-C15 -132°; C13-S14-C15-N16 10° | 1.30 |
| 5 | F1-C2-C4-S5 -59°; C12-C13-S14-C15 -77°; C13-S14-C15-N16 173° | 1.44 |